# Bond dissociation enthalpies (computed, gas phase, 298.15 K, some bonds left out, machine-learned potential, ±0.5 kcal/mol)

## O=C(C=CF)CC1CC1

bond	radicals formed	bond dissociation enthalpy (kcal/mol)
C-C	O=[C]CC1CC1 + [CH]=CF	99.0
C-F	[CH]=CC(=O)CC1CC1 + fluorine atom ([F])	123.4
C-C	O=[C]C=CF + [CH2]C1CC1	80.4
C-C	[CH2]C(=O)C=CF + [CH]1CC1	92.2
C-H	O=C([C]=CF)CC1CC1 + hydrogen atom ([H])	113.8
C-H	O=C(C=[C]F)CC1CC1 + hydrogen atom ([H])	112.5
C-H	O=C([CH]C1CC1)C=CF + hydrogen atom ([H])	87.0
C-H	O=C(C=CF)C[C]1CC1 + hydrogen atom ([H])	106.9
C-H	O=C(C=CF)CC1[CH]C1 + hydrogen atom ([H])	109.0

## O=C(C=CO)CB(O)O

bond	radicals formed	bond dissociation enthalpy (kcal/mol)
C-C	O=[C]CB(O)O + [CH]=CO	109.0
C-O	[CH]=CC(=O)CB(O)O + hydroxyl radical ([OH])	119.9
C-C	O=[C]C=CO + [CH2]B(O)O	88.8
C-B	[CH2]C(=O)C=CO + O[B]O	102.6
B-O	O=C(C=CO)C[B]O + hydroxyl radical ([OH])	150.3
C-H	O=C([C]=CO)CB(O)O + hydrogen atom ([H])	116.7
O-H	[O]C=CC(=O)CB(O)O + hydrogen atom ([H])	95.0
C-H	O=C([CH]B(O)O)C=CO + hydrogen atom ([H])	91.6
O-H	[O]B(O)CC(=O)C=CO + hydrogen atom ([H])	116.1

## O=C(C=CO)CC1CO1

bond	radicals formed	bond dissociation enthalpy (kcal/mol)
C-C	O=[C]CC1CO1 + [CH]=CO	108.0
C-O	[CH]=CC(=O)CC1CO1 + hydroxyl radical ([OH])	119.7
C-C	O=[C]C=CO + [CH2]C1CO1	85.3
C-C	[CH2]C(=O)C=CO + [CH]1CO1	89.5
C-H	O=C([C]=CO)CC1CO1 + hydrogen atom ([H])	116.5
O-H	[O]C=CC(=O)CC1CO1 + hydrogen atom ([H])	94.4
C-H	O=C([CH]C1CO1)C=CO + hydrogen atom ([H])	90.2
C-H	O=C(C=CO)C[C]1CO1 + hydrogen atom ([H])	102.3
C-H	O=C(C=CO)CC1[CH]O1 + hydrogen atom ([H])	104.1

## O=C(C=CO)CCCO

bond	radicals formed	bond dissociation enthalpy (kcal/mol)
C-C	O=[C]CCCO + [CH]=CO	108.0
C-O	[CH]=CC(=O)CCCO + hydroxyl radical ([OH])	119.6
C-C	O=[C]C=CO + [CH2]CCO	89.6
C-C	[CH2]C(=O)C=CO + [CH2]CO	85.0
C-C	[CH2]CC(=O)C=CO + [CH2]O	87.6
C-O	[CH2]CCC(=O)C=CO + hydroxyl radical ([OH])	95.4
C-H	O=C([C]=CO)CCCO + hydrogen atom ([H])	116.5
O-H	[O]C=CC(=O)CCCO + hydrogen atom ([H])	95.0
C-H	O=C([CH]CCO)C=CO + hydrogen atom ([H])	92.2
C-H	O=C(C=CO)C[CH]CO + hydrogen atom ([H])	98.8
C-H	O=C(C=CO)CC[CH]O + hydrogen atom ([H])	95.8
O-H	[O]CCCC(=O)C=CO + hydrogen atom ([H])	105.0

## O=CCC(=O)C=CCF

bond	radicals formed	bond dissociation enthalpy (kcal/mol)
C-C	formyl radical ([CH]=O) + [CH2]C(=O)C=CCF	75.6
C-C	[CH2]C=O + O=[C]C=CCF	75.3
C-C	O=[C]CC=O + [CH]=CCF	97.6
C-C	[CH]=CC(=O)CC=O + [CH2]F	102.5
C-F	[CH2]C=CC(=O)CC=O + fluorine atom ([F])	94.1
C-H	O=[C]CC(=O)C=CCF + hydrogen atom ([H])	89.7
C-H	O=C[CH]C(=O)C=CCF + hydrogen atom ([H])	89.3
C-H	O=CCC(=O)[C]=CCF + hydrogen atom ([H])	110.6
C-H	O=CCC(=O)C=[C]CF + hydrogen atom ([H])	110.1
C-H	O=CCC(=O)C=C[CH]F + hydrogen atom ([H])	81.5

## CC(C)(C)C=CC(=O)O

bond	radicals formed	bond dissociation enthalpy (kcal/mol)
C-C	methyl radical ([CH3]) + C[C](C)C=CC(=O)O	70.3
C-C	tert-butyl radical (C[C](C)C) + [CH]=CC(=O)O	100.5
C-C	[CH]=CC(C)(C)C + O=[C]O	105.4
C-O	CC(C)(C)C=C[C]=O + hydroxyl radical ([OH])	108.6
C-H	[CH2]C(C)(C)C=CC(=O)O + hydrogen atom ([H])	102.4
C-H	CC(C)(C)[C]=CC(=O)O + hydrogen atom ([H])	109.6
C-H	CC(C)(C)C=[C]C(=O)O + hydrogen atom ([H])	112.5
O-H	CC(C)(C)C=CC([O])=O + hydrogen atom ([H])	109.3

## O=C(O)C=CBr

bond	radicals formed	bond dissociation enthalpy (kcal/mol)
C-O	O=[C]C=CBr + hydroxyl radical ([OH])	108.9
C-C	O=[C]O + [CH]=CBr	102.6
C-Br	[CH]=CC(=O)O + bromine atom ([Br])	80.6
O-H	[O]C(=O)C=CBr + hydrogen atom ([H])	110.6
C-H	O=C(O)[C]=CBr + hydrogen atom ([H])	113.2
C-H	O=C(O)C=[C]Br + hydrogen atom ([H])	109.5

## O=C(O)C=CC(=O)O

bond	radicals formed	bond dissociation enthalpy (kcal/mol)
C-O	O=[C]C=CC(=O)O + hydroxyl radical ([OH])	98.4
C-C	O=[C]O + [CH]=CC(=O)O	103.7
O-H	[O]C(=O)C=CC(=O)O + hydrogen atom ([H])	110.7
C-H	O=C(O)[C]=CC(=O)O + hydrogen atom ([H])	113.7